Calculated bond lengths and angles (isolated molecules, atoms numbered as in the SMILES, hydrogens last)

**C=C(Cl)/C=C/C(N)=O**

bond,length (Å)
C1=C2,1.336
C2-Cl3,1.736
C2-C4,1.451
C4=C5,1.337
C5-C6,1.487
C6-N7,1.360
C6=O8,1.217

angle,value (degrees)
C1-C2-Cl3,119.4
C1-C2-C4,123.1
Cl3-C2-C4,117.4
C2-C4-C5,126.1
C4-C5-C6,119.3
C5-C6-N7,114.4
C5-C6-O8,123.2
N7-C6-O8,122.4

**COC(=O)N(C(=O)CBr)c1ccccc1[N+](=O)[O-]**

bond,length (Å)
C1-O2,1.435
O2-C3,1.333
C3=O4,1.201
C3-N5,1.397
N5-C6,1.402
C6=O7,1.209
C6-C8,1.505
C8-Br9,1.942
N5-C10,1.431
C10:C11,1.387
C11:C12,1.388
C12:C13,1.390
C13:C14,1.387
C14:C15,1.387
C15-N16,1.466
N16=O17,1.220
N16-O18,1.225
C15:C10,1.393

angle,value (degrees)
C1-O2-C3,113.6
O2-C3-O4,125.0
O2-C3-N5,109.5
O4-C3-N5,125.5
C3-N5-C6,124.5
C3-N5-C10,119.4
C6-N5-C10,115.4
N5-C6-O7,119.4
N5-C6-C8,119.4
O7-C6-C8,121.1
C6-C8-Br9,109.1
N5-C10-C11,118.3
N5-C10-C15,123.1
C11-C10-C15,118.6

**CC(=O)[C@H]1CCCCCC[C@@H]1F**

bond,length (Å)
C1-C2,1.502
C2=O3,1.211
C2-C4,1.528
C4-C5,1.540
C5-C6,1.530
C6-C7,1.524
C7-C8,1.525
C8-C9,1.533
C9-C10,1.534
C10-C11,1.516
C11-F12,1.406
C11-C4,1.526

angle,value (degrees)
C1-C2-O3,122.6
C1-C2-C4,117.3
O3-C2-C4,120.1
C2-C4-C5,110.0
C2-C4-C11,105.9
C5-C4-C11,112.7
C4-C5-C6,114.5
C5-C6-C7,116.9
C6-C7-C8,116.6
C7-C8-C9,116.9
C8-C9-C10,115.0
C9-C10-C11,115.2
C10-C11-F12,106.3
C10-C11-C4,119.2